**Reaction enthalpies from bond strengths (calculated, isolated molecules, 298.15 K, bond dissociation enthalpies in kJ/mol, ±2 kJ/mol)**

NCc1oc(N)cc1[N+](=O)[O-] + ammonia (N) -> Nc1cc([N+](=O)[O-])c(N)o1 + methylamine (CN)
Broken: C-C in NCc1oc(N)cc1[N+](=O)[O-] 456.5, N-H in ammonia (N) 448.6
Formed: C-N in Nc1cc([N+](=O)[O-])c(N)o1 503.1, C-H in methylamine (CN) 387.8
ΔH = 905.1 - 890.9 = 14.2 kJ/mol